# Computed geometry (gas phase, Å, at the energy minimum)

## Fc1ccc(C/N=C\c2ccco2)cc1, C12H10FNO

Rotational constants (GHz): 2.547, 0.208, 0.193

25
Fc1ccc(C/N=C\c2ccco2)cc1 C12H10FNO
F 2.8957 -0.7442 -4.8878
C 2.2338 -0.5753 -3.7288
C 2.5254 -1.4055 -2.6637
C 1.8340 -1.2286 -1.4692
C 0.8667 -0.2352 -1.3482
C 0.1328 0.0044 -0.0514
N 0.1939 -1.1433 0.8300
C -0.4650 -1.1187 1.9226
C -1.3061 -0.0688 2.4725
C -1.6453 1.2198 2.1558
C -2.5235 1.6735 3.1824
C -2.6585 0.6360 4.0462
O -1.9301 -0.4261 3.6385
C 0.5967 0.5805 -2.4457
C 1.2779 0.4203 -3.6463
H 3.2768 -2.1733 -2.7743
H 2.0327 -1.8714 -0.6250
H 0.5745 0.8724 0.4536
H -0.9087 0.2643 -0.2712
H -0.4059 -2.0010 2.5546
H -1.3082 1.7831 1.3073
H -2.9889 2.6390 3.2647
H -3.2141 0.5046 4.9559
H -0.1608 1.3507 -2.3677
H 1.0741 1.0429 -4.5046

## C[C@@](O)(C#N)C(=O)O, C4H5NO3

Rotational constants (GHz): 2.631, 1.855, 1.648

13
C[C@@](O)(C#N)C(=O)O C4H5NO3
C 1.1283 -0.6920 -0.6427
C -0.2892 -0.2834 -0.2617
O -1.0811 -0.2312 -1.4117
C -0.8506 -1.2583 0.7073
N -1.2806 -2.0221 1.4610
C -0.3102 1.0925 0.4139
O -1.0187 1.9833 0.0300
O 0.5268 1.1723 1.4465
H 1.5483 0.0682 -1.2974
H 1.7499 -0.8048 0.2408
H 1.0810 -1.6358 -1.1789
H -1.6334 0.5581 -1.3382
H 0.4295 2.0531 1.8313

## NC(=O)c1ccnc([N+](=O)[O-])c1, C6H5N3O3

Rotational constants (GHz): 1.969, 0.603, 0.466

17
NC(=O)c1ccnc([N+](=O)[O-])c1 C6H5N3O3
N 1.7008 1.4312 -1.7405
C 0.5320 1.7759 -1.1416
O -0.0269 2.8357 -1.3391
C -0.0648 0.7514 -0.2183
C -1.0200 1.1780 0.6984
C -1.5895 0.2474 1.5570
N -1.2781 -1.0520 1.5374
C -0.3814 -1.4206 0.6533
N -0.0546 -2.8740 0.6354
O 0.8736 -3.2084 -0.0925
O -0.7165 -3.6172 1.3268
C 0.2719 -0.5971 -0.2494
H 2.2534 0.6652 -1.4073
H 2.1537 2.1410 -2.2878
H -1.3047 2.2191 0.7239
H -2.3256 0.5462 2.2898
H 0.9767 -1.0219 -0.9457